# Electron affinities of radicals (computed, isolated molecules, 298.15 K, machine-learned potential, ±2 kJ/mol)

{"radical": "[O]N=Cn1cccc1", "anion": "[O-]N=Cn1cccc1", "electron_affinity_kj_per_mol": 194.5}
{"radical": "[O]N=Cn1ccnn1", "anion": "[O-]N=Cn1ccnn1", "electron_affinity_kj_per_mol": 244.1}
{"radical": "ON=Cn1cc([S])nn1", "anion": "ON=Cn1cc([S-])nn1", "electron_affinity_kj_per_mol": 252.9}
{"radical": "[O]N=Cn1cc(S)nn1", "anion": "[O-]N=Cn1cc(S)nn1", "electron_affinity_kj_per_mol": 255.4}